# Conformers, computed (gas phase, atoms numbered as in the SMILES, hydrogens last, ±0.1 kcal/mol)

## C=CCC(C(=O)O)C(=O)O

| conformer | shape | relative energy (kcal/mol) |
| --- | --- | --- |
| 1 | C1-C2-C3-C4 -114°; C2-C3-C4-C5 62°; C3-C4-C5-O6 -116°; C4-C5-O7-H17 -179°; C3-C4-C8-O9 -61°; hydrogen bond O10-H···O6 1.73 Å | 0.00 |
| 2 | C1-C2-C3-C4 -111°; C2-C3-C4-C5 -175°; C3-C4-C5-O6 10°; C4-C5-O7-H17 180°; C3-C4-C8-O9 58° | 0.49 |
| 3 | C1-C2-C3-C4 113°; C2-C3-C4-C5 -175°; C3-C4-C5-O6 -109°; C4-C5-O7-H17 -178°; C3-C4-C8-O9 18° | 0.73 |
| 4 | C1-C2-C3-C4 115°; C2-C3-C4-C5 73°; C3-C4-C5-O6 -10°; C4-C5-O7-H17 178°; C3-C4-C8-O9 110° | 0.76 |
| 5 | C1-C2-C3-C4 -114°; C2-C3-C4-C5 169°; C3-C4-C5-O6 -98°; C4-C5-O7-H17 -178°; C3-C4-C8-O9 -6° | 0.93 |

## CN(c1cccc2c1CCCC2)[C@H]1CS[C@H]2NCC[C@@H]12

| conformer | shape | relative energy (kcal/mol) |
| --- | --- | --- |
| 1 | C1-N2-C3-C4 91°; C1-N2-C13-C14 61° | 0.00 |
| 2 | C1-N2-C3-C4 -91°; C1-N2-C13-C14 -176° | 0.14 |
| 3 | C1-N2-C3-C4 -75°; C1-N2-C13-C14 177° | 0.28 |
| 4 | C1-N2-C3-C4 -86°; C1-N2-C13-C14 177° | 0.50 |
| 5 | C1-N2-C3-C4 -94°; C1-N2-C13-C14 62° | 3.00 |

## CN(c1cccc2c1CCCC2)[C@H]1CS[C@@H]2NCC[C@H]21

| conformer | shape | relative energy (kcal/mol) |
| --- | --- | --- |
| 1 | C1-N2-C3-C4 -62°; C1-N2-C13-C14 162° | 0.00 |
| 2 | C1-N2-C3-C4 -69°; C1-N2-C13-C14 163° | 0.11 |
| 3 | C1-N2-C3-C4 31°; C1-N2-C13-C14 -55° | 0.34 |
| 4 | C1-N2-C3-C4 -68°; C1-N2-C13-C14 160° | 1.93 |
| 5 | C1-N2-C3-C4 114°; C1-N2-C13-C14 154° | 2.58 |

## CNc1cnn(/C=N/c2ccoc2)c1

| conformer | shape | relative energy (kcal/mol) |
| --- | --- | --- |
| 1 | C1-N2-C3-C4 170°; N5-N6-C7-N8 178°; C7-N8-C9-C10 140° | 0.00 |
| 2 | C1-N2-C3-C4 -20°; N5-N6-C7-N8 -178°; C7-N8-C9-C10 -140° | 1.20 |
| 3 | C1-N2-C3-C4 169°; N5-N6-C7-N8 4°; C7-N8-C9-C10 -138° | 5.74 |
| 4 | C1-N2-C3-C4 -170°; N5-N6-C7-N8 1°; C7-N8-C9-C10 -84° | 7.50 |

## N#Cc1ccc([C@H]2CC[C@H](CCl)C2=O)cc1

| conformer | shape | relative energy (kcal/mol) |
| --- | --- | --- |
| 1 | C5-C6-C7-C8 -1°; C9-C10-C11-Cl12 -58° | 0.00 |
| 2 | C5-C6-C7-C8 4°; C9-C10-C11-Cl12 66° | 0.53 |
| 3 | C5-C6-C7-C8 176°; C9-C10-C11-Cl12 68° | 1.97 |
| 4 | C5-C6-C7-C8 -124°; C9-C10-C11-Cl12 -53° | 2.35 |
| 5 | C5-C6-C7-C8 -111°; C9-C10-C11-Cl12 69° | 2.72 |

## N#Cc1ccc([C@H]2CC[C@@H](CCl)C2=O)cc1

| conformer | shape | relative energy (kcal/mol) |
| --- | --- | --- |
| 1 | C5-C6-C7-C8 -68°; C9-C10-C11-Cl12 53° | 0.00 |
| 2 | C5-C6-C7-C8 -7°; C9-C10-C11-Cl12 57° | 0.37 |
| 3 | C5-C6-C7-C8 -8°; C9-C10-C11-Cl12 -64° | 0.66 |
| 4 | C5-C6-C7-C8 0°; C9-C10-C11-Cl12 -69° | 1.05 |
| 5 | C5-C6-C7-C8 -107°; C9-C10-C11-Cl12 -66° | 1.67 |